Enthalpies of homolysis, computed (isolated molecules, 298.15 K, machine-learned potential, ±0.6 kcal/mol)

NC(=O)c1cccc(S(=O)(=O)NCS)c1:

bond: radicals formed, enthalpy of homolysis (kcal/mol)
C-S: [CH2]NS(=O)(=O)c1cccc(C(N)=O)c1 + [SH], 69.3
N-S: NC(=O)c1cccc([S](=O)=O)c1 + [NH]CS, 72.9
C-N: [NH]S(=O)(=O)c1cccc(C(N)=O)c1 + [CH2]S, 82.7
C-S: NC(=O)c1c[c]ccc1 + O=[S](=O)NCS, 85.5
S-H: NC(=O)c1cccc(S(=O)(=O)NC[S])c1 + [H], 87.8
C-H: NC(=O)c1cccc(S(=O)(=O)N[CH]S)c1 + [H], 92.0
C-N: [NH2] + O=[C]c1cccc(S(=O)(=O)NCS)c1, 98.8
C-C: N[C]=O + O=S(=O)(NCS)c1c[c]ccc1, 100.3
N-H: NC(=O)c1cccc(S(=O)(=O)[N]CS)c1 + [H], 102.8
N-H: [NH]C(=O)c1cccc(S(=O)(=O)NCS)c1 + [H], 111.4
C-H: NC(=O)c1[c]ccc(S(=O)(=O)NCS)c1 + [H], 112.2
C-H: NC(=O)c1[c]c(S(=O)(=O)NCS)ccc1 + [H], 112.6
C-H: NC(=O)c1c[c]cc(S(=O)(=O)NCS)c1 + [H], 113.4
C-H: NC(=O)c1cc[c]c(S(=O)(=O)NCS)c1 + [H], 114.5

NCCNS(=O)(=O)c1cccc(C(F)(F)F)c1:

N-S: [NH]CCN + O=[S](=O)c1cccc(C(F)(F)F)c1, 76.5
C-C: [CH2]N + [CH2]NS(=O)(=O)c1cccc(C(F)(F)F)c1, 80.8
C-S: NCCN[S](=O)=O + FC(F)(F)c1c[c]ccc1, 84.3
C-N: [NH2] + [CH2]CNS(=O)(=O)c1cccc(C(F)(F)F)c1, 88.7
C-H: N[CH]CNS(=O)(=O)c1cccc(C(F)(F)F)c1 + [H], 92.8
C-N: [CH2]CN + [NH]S(=O)(=O)c1cccc(C(F)(F)F)c1, 93.1
C-H: NC[CH]NS(=O)(=O)c1cccc(C(F)(F)F)c1 + [H], 94.1
N-H: [NH]CCNS(=O)(=O)c1cccc(C(F)(F)F)c1 + [H], 100.4
N-H: NCC[N]S(=O)(=O)c1cccc(C(F)(F)F)c1 + [H], 102.9
C-C: NCCNS(=O)(=O)c1c[c]ccc1 + F[C](F)F, 109.7
C-H: NCCNS(=O)(=O)c1c[c]cc(C(F)(F)F)c1 + [H], 113.7
C-H: NCCNS(=O)(=O)c1cc[c]c(C(F)(F)F)c1 + [H], 114.4
C-H: NCCNS(=O)(=O)c1[c]ccc(C(F)(F)F)c1 + [H], 114.7
C-H: NCCNS(=O)(=O)c1[c]c(C(F)(F)F)ccc1 + [H], 115.6
C-F: NCCNS(=O)(=O)c1cccc([C](F)F)c1 + [F], 118.7

NCCNS(=O)(=O)c1cccc(C(N)=O)c1:

N-S: [NH]CCN + NC(=O)c1cccc([S](=O)=O)c1, 76.4
C-C: [CH2]N + [CH2]NS(=O)(=O)c1cccc(C(N)=O)c1, 80.9
C-S: NCCN[S](=O)=O + NC(=O)c1c[c]ccc1, 85.4
C-N: [NH2] + [CH2]CNS(=O)(=O)c1cccc(C(N)=O)c1, 88.8
C-H: N[CH]CNS(=O)(=O)c1cccc(C(N)=O)c1 + [H], 92.9
C-N: [CH2]CN + [NH]S(=O)(=O)c1cccc(C(N)=O)c1, 93.1
C-H: NC[CH]NS(=O)(=O)c1cccc(C(N)=O)c1 + [H], 94.3
C-N: NCCNS(=O)(=O)c1cccc([C]=O)c1 + [NH2], 99.5
C-C: NCCNS(=O)(=O)c1c[c]ccc1 + N[C]=O, 101.2
N-H: [NH]CCNS(=O)(=O)c1cccc(C(N)=O)c1 + [H], 101.6
N-H: NCC[N]S(=O)(=O)c1cccc(C(N)=O)c1 + [H], 103.0
N-H: [NH]C(=O)c1cccc(S(=O)(=O)NCCN)c1 + [H], 111.9
C-H: NCCNS(=O)(=O)c1cc[c]c(C(N)=O)c1 + [H], 111.9
C-H: NCCNS(=O)(=O)c1[c]c(C(N)=O)ccc1 + [H], 112.5
C-H: NCCNS(=O)(=O)c1c[c]cc(C(N)=O)c1 + [H], 113.2
C-H: NCCNS(=O)(=O)c1[c]ccc(C(N)=O)c1 + [H], 114.5

NCCNS(=O)(=O)c1cccc(C=O)c1:

N-S: [NH]CCN + O=Cc1cccc([S](=O)=O)c1, 76.4
C-C: [CH2]N + [CH2]NS(=O)(=O)c1cccc(C=O)c1, 80.8
C-S: NCCN[S](=O)=O + O=Cc1c[c]ccc1, 84.4
C-N: [NH2] + [CH2]CNS(=O)(=O)c1cccc(C=O)c1, 88.8
C-H: NCCNS(=O)(=O)c1cccc([C]=O)c1 + [H], 91.5
C-H: N[CH]CNS(=O)(=O)c1cccc(C=O)c1 + [H], 92.1
C-H: NC[CH]NS(=O)(=O)c1cccc(C=O)c1 + [H], 94.2
C-N: [CH2]CN + [NH]S(=O)(=O)c1cccc(C=O)c1, 95.7
C-C: NCCNS(=O)(=O)c1c[c]ccc1 + [CH]=O, 98.7
N-H: [NH]CCNS(=O)(=O)c1cccc(C=O)c1 + [H], 100.6
N-H: NCC[N]S(=O)(=O)c1cccc(C=O)c1 + [H], 104.1
C-H: NCCNS(=O)(=O)c1c[c]cc(C=O)c1 + [H], 113.3
C-H: NCCNS(=O)(=O)c1[c]ccc(C=O)c1 + [H], 114.4
C-H: NCCNS(=O)(=O)c1cc[c]c(C=O)c1 + [H], 114.6
C-H: NCCNS(=O)(=O)c1[c]c(C=O)ccc1 + [H], 114.9